Acidities (computed, gas phase, 298.15 K, ±2 kJ/mol):

**C#Cc1ccc2c(-c3ccccc3)c[nH]c2c1**

{"ion_formed": "C#Cc1ccc2c(-c3ccccc3)c[n-]c2c1", "atom": "N", "deprotonation_enthalpy_kj_per_mol": 1414.0}
{"ion_formed": "[C-]#Cc1ccc2c(-c3ccccc3)c[nH]c2c1", "atom": "C", "deprotonation_enthalpy_kj_per_mol": 1554.1}

**C#Cc1ccc2c(C#C)c[nH]c2c1**

{"ion_formed": "C#Cc1ccc2c(C#C)c[n-]c2c1", "atom": "N", "deprotonation_enthalpy_kj_per_mol": 1405.6}
{"ion_formed": "[C-]#Cc1ccc2c(C#C)c[nH]c2c1", "atom": "C", "deprotonation_enthalpy_kj_per_mol": 1550.7}
{"ion_formed": "[C-]#Cc1c[nH]c2cc(C#C)ccc12", "atom": "C", "deprotonation_enthalpy_kj_per_mol": 1554.8}

**C#Cc1ccc2c(C(=O)O)c[nH]c2c1**

{"ion_formed": "C#Cc1ccc2c(C(=O)O)c[n-]c2c1", "atom": "N", "deprotonation_enthalpy_kj_per_mol": 1387.4}
{"ion_formed": "C#Cc1ccc2c(C(=O)[O-])c[nH]c2c1", "atom": "O", "deprotonation_enthalpy_kj_per_mol": 1424.3}
{"ion_formed": "[C-]#Cc1ccc2c(C(=O)O)c[nH]c2c1", "atom": "C", "deprotonation_enthalpy_kj_per_mol": 1545.7}

**C#Cc1ccc2c(C(C)(C)C)c[nH]c2c1**

{"ion_formed": "C#Cc1ccc2c(C(C)(C)C)c[n-]c2c1", "atom": "N", "deprotonation_enthalpy_kj_per_mol": 1437.9}
{"ion_formed": "[C-]#Cc1ccc2c(C(C)(C)C)c[nH]c2c1", "atom": "C", "deprotonation_enthalpy_kj_per_mol": 1560.6}